Computed isomers (gas phase, 298.15 K, from a machine-learned potential, ±0.012 eV)

C15H22N2S:

isomer: relative enthalpy (eV)
Cc1cccc(CS[C@H]2NC[C@@H]3CCNC[C@@H]32)c1: 0.000
Cc1cccc(CS[C@H]2NC[C@@H]3CCNC[C@H]32)c1: 0.065
Cc1cccc(CS[C@H]2NC[C@H]3CCNC[C@H]32)c1: 0.080
Cc1cccc(CS[C@H]2NC[C@H]3CCNC[C@@H]32)c1: 0.270

C6H6N2O3S:

O=C(O)n1ccc(/C=N/O)c1S: 0.000
O=C(O)n1ccc(/C=N\O)c1S: 0.076

C6H13NO:

CC(C)(C=O)CCN: 0.000
N[C@H]1CCCCCO1: 0.000
N[C@H]1CCCCOC1: 0.299
C/C=C/OCN(C)C: 1.118
CO[C@H]1C[N@]1C(C)C: 1.361